**Conformers (computed, gas phase, atoms numbered as in the SMILES, hydrogens last, ±0.1 kcal/mol)**

CC(C)(C)[C@H]1CC[C@@H]2CCOC[C@H]2C1

conformer	shape	relative energy (kcal/mol)
1	C1-C2-C5-C6 -63°; C2 on C5 equatorial; C9 on C8 equatorial; C12 on C13 equatorial; C7 on C8 equatorial; C14 on C13 equatorial	0.00
2	C1-C2-C5-C6 177°	5.77

CCOC[C@H](NC(C)=O)[C@H]1[C@H](SC)[C@H](CN)CN1[C@H](S)S(N)(=O)=O

conformer	shape	relative energy (kcal/mol)
1	C1-C2-O3-C4 -178°; C2-O3-C4-C5 170°; O3-C4-C5-N6 48°; C4-C5-N6-C7 139°; C5-N6-C7-C8 177°	0.00
2	C1-C2-O3-C4 -76°; C2-O3-C4-C5 -73°; O3-C4-C5-N6 -44°; C4-C5-N6-C7 160°; C5-N6-C7-C8 -171°	6.38
3	C1-C2-O3-C4 179°; C2-O3-C4-C5 -178°; O3-C4-C5-N6 -179°; C4-C5-N6-C7 78°; C5-N6-C7-C8 164°	8.11
4	C1-C2-O3-C4 179°; C2-O3-C4-C5 179°; O3-C4-C5-N6 166°; C4-C5-N6-C7 69°; C5-N6-C7-C8 160°; hydrogen bond N6-H···N18 2.17 Å	8.25
5	C1-C2-O3-C4 179°; C2-O3-C4-C5 -82°; O3-C4-C5-N6 -61°; C4-C5-N6-C7 -46°; C5-N6-C7-C8 163°; hydrogen bond N22-H···N18 2.28 Å	9.78

CCOC[C@H](NC(C)=O)[C@H]1[C@@H](SC)[C@@H](CN)CN1[C@@H](S)S(N)(=O)=O

conformer	shape	relative energy (kcal/mol)
1	C1-C2-O3-C4 76°; C2-O3-C4-C5 -178°; O3-C4-C5-N6 62°; C4-C5-N6-C7 128°; C5-N6-C7-C8 172°; hydrogen bond N22-H···O9 2.25 Å	0.00
2	C1-C2-O3-C4 65°; C2-O3-C4-C5 170°; O3-C4-C5-N6 -61°; C4-C5-N6-C7 -68°; C5-N6-C7-C8 171°	5.53
3	C1-C2-O3-C4 -178°; C2-O3-C4-C5 -175°; O3-C4-C5-N6 -54°; C4-C5-N6-C7 -59°; C5-N6-C7-C8 169°	6.80
4	C1-C2-O3-C4 69°; C2-O3-C4-C5 170°; O3-C4-C5-N6 -69°; C4-C5-N6-C7 -64°; C5-N6-C7-C8 173°	7.67
5	C1-C2-O3-C4 77°; C2-O3-C4-C5 -139°; O3-C4-C5-N6 63°; C4-C5-N6-C7 73°; C5-N6-C7-C8 -177°; hydrogen bond N22-H···O3 1.84 Å	9.42

CCOC[C@H](NC(C)=O)[C@@H]1[C@H](SC)[C@H](CN)CN1[C@@H](S)S(N)(=O)=O

conformer	shape	relative energy (kcal/mol)
1	C1-C2-O3-C4 -169°; C2-O3-C4-C5 -66°; O3-C4-C5-N6 -52°; C4-C5-N6-C7 134°; C5-N6-C7-C8 -177°; hydrogen bond N22-H···O9 1.89 Å	0.00
2	C1-C2-O3-C4 -81°; C2-O3-C4-C5 -89°; O3-C4-C5-N6 -65°; C4-C5-N6-C7 109°; C5-N6-C7-C8 -17°; hydrogen bond N6-H···O23 2.11 Å; hydrogen bond N22-H···O9 2.01 Å	1.60
3	C1-C2-O3-C4 67°; C2-O3-C4-C5 152°; O3-C4-C5-N6 -178°; C4-C5-N6-C7 84°; C5-N6-C7-C8 -176°; hydrogen bond N22-H···O3 1.90 Å	1.97
4	C1-C2-O3-C4 -179°; C2-O3-C4-C5 178°; O3-C4-C5-N6 -62°; C4-C5-N6-C7 -56°; C5-N6-C7-C8 175°	3.01
5	C1-C2-O3-C4 174°; C2-O3-C4-C5 -80°; O3-C4-C5-N6 -51°; C4-C5-N6-C7 96°; C5-N6-C7-C8 170°; hydrogen bond N6-H···N18 2.20 Å	3.62

COCC(=O)OCc1ccccc1

conformer	shape	relative energy (kcal/mol)
1	C1-O2-C3-C4 75°; O2-C3-C4-O5 -7°; C3-C4-O6-C7 176°; C4-O6-C7-C8 -85°; O6-C7-C8-C9 97°	0.00
2	C1-O2-C3-C4 -73°; O2-C3-C4-O5 -6°; C3-C4-O6-C7 175°; C4-O6-C7-C8 -87°; O6-C7-C8-C9 -86°	0.12
3	C1-O2-C3-C4 68°; O2-C3-C4-O5 -154°; C3-C4-O6-C7 -175°; C4-O6-C7-C8 85°; O6-C7-C8-C9 80°	0.52
4	C1-O2-C3-C4 -74°; O2-C3-C4-O5 1°; C3-C4-O6-C7 179°; C4-O6-C7-C8 180°; O6-C7-C8-C9 85°	0.75
5	C1-O2-C3-C4 -75°; O2-C3-C4-O5 2°; C3-C4-O6-C7 178°; C4-O6-C7-C8 -179°; O6-C7-C8-C9 77°	0.77

CC(C)c1ccccc1Cc1ccccc1

conformer	shape	relative energy (kcal/mol)
1	C1-C2-C4-C5 56°; C8-C9-C10-C11 111°; C9-C10-C11-C12 138°	0.00
2	C1-C2-C4-C5 60°; C8-C9-C10-C11 110°; C9-C10-C11-C12 -36°	0.06
3	C1-C2-C4-C5 -38°; C8-C9-C10-C11 106°; C9-C10-C11-C12 147°	0.43
4	C1-C2-C4-C5 -59°; C8-C9-C10-C11 -3°; C9-C10-C11-C12 92°	1.82
5	C1-C2-C4-C5 29°; C8-C9-C10-C11 40°; C9-C10-C11-C12 61°	2.08